Isomers, calculated (gas phase, 298.15 K)

C11H13N (±0.5 kcal/mol)

isomer	ΔH relative to the lowest isomer listed (kcal/mol)
CCc1cccc(CCC#N)c1	0.0
C=C(N)/C=C/Cc1ccccc1	19.1
C=C[C@H]1N[C@H]1c1ccc(C)cc1	34.9
C(=C\C1CC1)/Cc1ccncc1	35.5
C=C(C)[C@H]1CN1c1ccccc1	37.4
NCC=C=CCc1ccccc1	39.2
C#Cc1cccc(NCCC)c1	39.5
C#CCc1cccc(N(C)C)c1	50.5

C11H15BrClN5O (±0.8 kcal/mol)

isomer	ΔH relative to the lowest isomer listed (kcal/mol)
C[C@]1(NC(=O)Nc2nc(Br)ncc2Cl)CCCCN1	0.0
NNc1cnccc1C(=O)N[C@H]1NCCC[C@@]1(Cl)Br	34.3
CNCC(=O)c1cnc(NCN[C@H]2[C@@H](Cl)[C@@H]2Br)cn1	63.8

C6H13F2N3O (±0.2 kcal/mol)

isomer	ΔH relative to the lowest isomer listed (kcal/mol)
C[C@]1(C(F)F)NCO[C@@H](N)[C@@H]1N	0.0
C[C@]1(C(F)F)NCO[C@H](N)[C@H]1N	1.4
C[C@]1(C(F)F)NCO[C@@H](N)[C@H]1N	1.5
C[C@]1(C(F)F)NCO[C@H](N)[C@@H]1N	3.0

C10H12O3 (±0.2 kcal/mol)

isomer	ΔH relative to the lowest isomer listed (kcal/mol)
C=C(C#CC)CO/C=C/C(=O)OC	0.0
C=C(C#CC)CO/C=C\C(=O)OC	4.2

C7H17NOSi (±0.5 kcal/mol)

isomer	ΔH relative to the lowest isomer listed (kcal/mol)
CO/C(C)=N/C[Si](C)(C)C	0.0
C[Si](C)(C)[C@H](O)/C=C\CN	8.4
COCCC(=N)[Si](C)(C)C	12.0
CN(/C=C\O)C[Si](C)(C)C	13.3
COC/C=N/C[Si](C)(C)C	16.7
CN(C)[C@H]1O[C@@H]1[Si](C)(C)C	26.0

C7H18N2Si (±0.2 kcal/mol)

isomer	ΔH relative to the lowest isomer listed (kcal/mol)
CN(C)[C@H]1N[C@@H]1[Si](C)(C)C	0.0
CN(C)[C@H]1N[C@H]1[Si](C)(C)C	0.6

C8H16N2O3 (±0.2 kcal/mol)

isomer	ΔH relative to the lowest isomer listed (kcal/mol)
C[C@]1(N)CCC[C@H](NO)[C@H]1C(=O)O	0.0
C[C@]1(N)CCC[C@@H](NO)[C@@H]1C(=O)O	0.0
C[C@]1(N)CCC[C@H](NO)[C@@H]1C(=O)O	0.7
C[C@]1(N)CCC[C@@H](NO)[C@H]1C(=O)O	1.8

C5H9NO2 (±0.18 kcal/mol)

isomer	ΔH relative to the lowest isomer listed (kcal/mol)
O=C/C=N/CCCO	0.0
O=C/C=N\CCCO	5.6